Bonds broken and formed (computed, gas phase, 298.15 K, bond dissociation enthalpies in kcal/mol, from a machine-learned potential, ±0.7 kcal/mol):

CSc1c(C(=O)Nc2ncc(F)c(F)n2)ccc2ncccc12 + ClCl -> Cl + CSc1c(C(=O)Nc2ncc(F)c(F)n2)ccc2nc(Cl)ccc12: ΔH -31.3 kcal/mol
  broken: H-C in CSc1c(C(=O)Nc2ncc(F)c(F)n2)ccc2ncccc12 106.4, Cl-Cl in ClCl 57.8
  formed: H-Cl in Cl 103.0, C-Cl in CSc1c(C(=O)Nc2ncc(F)c(F)n2)ccc2nc(Cl)ccc12 92.5

CON1CCC(OC(C)=O)CC1 + Cl -> CC(=O)OCl + CON1CCCCC1: ΔH 47.2 kcal/mol
  broken: O-C in CON1CCC(OC(C)=O)CC1 90.6, Cl-H in Cl 103.0
  formed: O-Cl in CC(=O)OCl 47.0, C-H in CON1CCCCC1 99.4